## Isomers (computed, isolated molecules, 298.15 K, from a machine-learned potential, ±1.2 kJ/mol)

### C11H17ClF2N2O2Si

isomer                                       relative enthalpy (kJ/mol)
CC[C@@H](C/C=N/O)[Si](C)(C)c1c(Cl)noc1C(F)F  0
CC[C@@H](C/C=N\O)[Si](C)(C)c1c(Cl)noc1C(F)F  4

### C17H20FNO3

isomer                                                        relative enthalpy (kJ/mol)
CC[C@@H](O[C@@H]1[C@@H](F)[C@H](OC)[C@]1(C#N)C(C)=O)c1ccccc1  0
CC[C@@H](O[C@H]1[C@@H](F)[C@H](OC)[C@@]1(C#N)C(C)=O)c1ccccc1  0
CC[C@@H](O[C@H]1[C@@H](F)[C@H](OC)[C@]1(C#N)C(C)=O)c1ccccc1   3
CC[C@@H](O[C@@H]1[C@H](F)[C@H](OC)[C@]1(C#N)C(C)=O)c1ccccc1   29

### C9H14

isomer                              relative enthalpy (kJ/mol)
C1C[C@@H]2C[C@@H]2[C@H]2CC[C@@H]12  0
C1C[C@@H]2CC[C@@H]2[C@@H]2C[C@H]12  3
C1C[C@@H]2C[C@@H]2[C@H]2CC[C@H]12   41